**Calculated enthalpies of isomers of C10H12N2O4S (gas phase, 298.15 K, machine-learned potential, ±0.7 kcal/mol)**

isomer	ΔH relative to the lowest isomer listed (kcal/mol)
C=C[C@@H](N)c1ccc(S(N)(=O)=O)c(C(=O)O)c1	0.0
C[C@@]1(C=O)C[C@H]1[C@@H](SCc1cnno1)C(=O)O	47.5